## Enthalpies of isomers (computed, isolated molecules, 298.15 K)

### C10H21OPS (±1 kJ/mol)

isomer: enthalpy above the lowest of these (kJ/mol)
CCOC[P@@](C)[C@@H]1CCCCSC1: 0.0
CCOC[P@@](C)[C@H]1CCCCSC1: 2.3

### C10H11NO (±2 kJ/mol)

C/C=C/c1cccc(C(N)=O)c1: 0.0
N#CCCc1cccc(CO)c1: 57.6
COc1cccc(CCC#N)c1: 80.1

### C5H9NO (±0.7 kJ/mol)

N/C=C\C[C@@H]1CO1: 0.0
N/C=C/C[C@@H]1CO1: 9.8

### C4H12BO3P (±1.7 kJ/mol)

CP(C)[C@@H](O)CB(O)O: 0.0
CP(C)COCB(O)O: 55.4

### C7H13ClS (±0.8 kJ/mol)

CS[C@@H]1CCCC[C@H]1Cl: 0.0
CS[C@@H]1CCCC[C@@H]1Cl: 4.0

### C8H8FNO3 (±2 kJ/mol)

O=C(CCF)O/N=C\c1ccco1: 0.0
O=[N+]([O-])c1ccc(C[C@@H](O)F)cc1: 19.6
O=[N+]([O-])OCCc1ccc(F)cc1: 164.1